# Computed conformers of CC(C)C(=O)/C=C/[C@@H](O)Cc1ccccc1 (isolated molecules, atoms numbered as in the SMILES, hydrogens last, machine-learned potential, ±0.1 kcal/mol)

| conformer | shape | relative energy (kcal/mol) |
| --- | --- | --- |
| 1 | C1-C2-C4-O5 108°; C2-C4-C6-C7 177°; C6-C7-C8-O9 -2°; C7-C8-O9-H27 74°; C7-C8-C10-C11 -67° | 0.00 |
| 2 | C1-C2-C4-O5 -107°; C2-C4-C6-C7 -176°; C6-C7-C8-O9 -2°; C7-C8-O9-H27 176°; C7-C8-C10-C11 179° | 0.05 |
| 3 | C1-C2-C4-O5 15°; C2-C4-C6-C7 -173°; C6-C7-C8-O9 1°; C7-C8-O9-H27 72°; C7-C8-C10-C11 -66° | 0.14 |
| 4 | C1-C2-C4-O5 -14°; C2-C4-C6-C7 164°; C6-C7-C8-O9 -18°; C7-C8-O9-H27 -55°; C7-C8-C10-C11 -56° | 0.62 |
| 5 | C1-C2-C4-O5 14°; C2-C4-C6-C7 -168°; C6-C7-C8-O9 137°; C7-C8-O9-H27 -53°; C7-C8-C10-C11 66° | 0.68 |